Tautomers, computed (isolated molecules, 298.15 K, ±0.4 kcal/mol)

| tautomer A | tautomer B | ΔH (A to B) (kcal/mol) | ΔG (A to B) (kcal/mol) | B at equilibrium (%) |
| --- | --- | --- | --- | --- |
| O=C(O)CCC(O)Br | OC(O)=CCC(O)Br | 25.7 | 25.8 | <1 |